## Electron affinities of radicals (computed, gas phase, 298.15 K, from a machine-learned potential, ±0.4 kcal/mol)

radical	anion	electron affinity (kcal/mol)
CCCC(C)(C)[NH]	CCCC(C)(C)[NH-]	21.1